## Reaction enthalpies from bond strengths (calculated, gas phase, 298.15 K, bond dissociation enthalpies in kcal/mol, machine-learned potential, ±0.5 kcal/mol)

COC(=O)CC(C)(C)O + hydrogen bromide (Br) → CC(C)(O)CC(=O)Br + methanol (CO)
Broken: C-O in COC(=O)CC(C)(C)O 101.4, Br-H in hydrogen bromide (Br) 87.2
Formed: C-Br in CC(C)(O)CC(=O)Br 69.5, O-H in methanol (CO) 104.7
ΔH = 188.6 - 174.2 = 14.4 kcal/mol

COC(C)(C)CC(=O)O + methane (C) → ethane (CC) + COC(C)CC(=O)O
Broken: C-C in COC(C)(C)CC(=O)O 85.8, C-H in methane (C) 104.7
Formed: C-C in ethane (CC) 90.0, C-H in COC(C)CC(=O)O 95.6
ΔH = 190.5 - 185.6 = 4.9 kcal/mol

COC(C)(C)CC(C)=O + methane (C) → CCC(C)(C)OC + acetaldehyde (CC=O)
Broken: C-C in COC(C)(C)CC(C)=O 83.1, C-H in methane (C) 104.7
Formed: C-C in CCC(C)(C)OC 89.6, C-H in acetaldehyde (CC=O) 89.1
ΔH = 187.8 - 178.7 = 9.1 kcal/mol

COC(C)(C)CO + water (O) → COC(C)(C)O + methanol (CO)
Broken: C-C in COC(C)(C)CO 83.9, O-H in water (O) 118.6
Formed: C-O in COC(C)(C)O 100.2, C-H in methanol (CO) 96.0
ΔH = 202.5 - 196.2 = 6.3 kcal/mol